Reaction thermochemistry, computed (gas phase, 298.15 K, from a machine-learned potential, ±2 kJ/mol):

| reaction | reaction enthalpy (kJ/mol) | ΔG (kJ/mol) |
| --- | --- | --- |
| CC1=CC2CCC1C2 + hydrogen bromide, Br -> CC1(Br)CC2CCC1C2 | -85 | -37 |
| CC1=CC2CCC1C2 + bromine, BrBr -> CC1(Br)C2CCC(C2)C1Br | -131 | -81 |